Computed dissociation curves (gas phase, molecules kept rigid in the shapes that they have in contact, zero with the same shapes far apart, ±0.4 kJ/mol):

C=C/C=C/[SiH3] and F, C···H:

| distance (Å) | interaction energy (kJ/mol) |
| --- | --- |
| 1.85 | -6.8 |
| 2.05 | -15.5 |
| 2.25 | -17.5 |
| 2.45 | -16.5 |
| 2.65 | -14.3 |
| 2.95 | -10.8 |
| 3.25 | -7.9 |
| 3.75 | -4.7 |
| 4.25 | -2.9 |
| 5.25 | -1.2 |
| 6.25 | -0.6 |
| 8.25 | -0.2 |

CCO and CSC, H···S:

| distance (Å) | interaction energy (kJ/mol) |
| --- | --- |
| 1.98 | -9.6 |
| 2.18 | -21.8 |
| 2.38 | -24.5 |
| 2.58 | -23.0 |
| 2.78 | -19.9 |
| 3.08 | -15.0 |
| 3.38 | -11.0 |
| 3.88 | -6.4 |
| 4.38 | -3.9 |
| 5.38 | -1.6 |
| 6.38 | -0.8 |
| 8.38 | -0.3 |

C#CC[N+](=O)[O-] and Cc1ccccc1, N···C:

| distance (Å) | interaction energy (kJ/mol) |
| --- | --- |
| 2.81 | -14.0 |
| 3.01 | -27.2 |
| 3.21 | -30.2 |
| 3.41 | -28.5 |
| 3.61 | -25.0 |
| 3.91 | -19.3 |
| 4.21 | -14.4 |
| 4.71 | -8.8 |
| 5.21 | -5.5 |
| 6.21 | -2.5 |
| 7.21 | -1.3 |
| 9.21 | -0.4 |